# Calculated tautomers (gas phase, 298.15 K, ±1.4 to 3 kJ/mol)

tautomer A,tautomer B,ΔH (A to B) (kJ/mol),ΔG (A to B) (kJ/mol)
NC(=O)C1CCCC(Cc2ccccc2)N1,NC(O)=C1CCCC(Cc2ccccc2)N1,95.3,95.1
NC(=O)C1CCCC(Cc2ccccc2)N1,N=C(O)C1CCCC(Cc2ccccc2)N1,58.5,60.6
Cc1occc1O,CC1OC=CC1=O,-22.5,-17.4
CC(=O)CSC(C)=O,C=C(O)SCC(C)=O,75.1,79.5
CC(=O)CSC(C)=O,C=C(O)CSC(=C)O,126.5,132.3
CC(=O)CSC(C)=O,C=C(O)CSC(C)=O,38.4,42.5
CC(=O)CSC(C)=O,CC(=O)SC=C(C)O,30.9,30.8
CC(=O)OCO[SiH2]S(C)=O,C=C(O)OCO[SiH2]S(C)=O,80.8,88.6